Computed heats of reaction (isolated molecules, 298.15 K, machine-learned potential, ±0.7 kcal/mol)

reaction	ΔH (kcal/mol)	Gibbs energy of reaction (kcal/mol)	log10 K
CC(=O)Nc1cccc(O)n1 + O[N+](=O)[O-] -> CC(=O)Nc1ccc([N+](=O)[O-])c(O)n1 + O	-29.8	-27.9	20.4
CC(=O)Nc1cccc(O)n1 + ClCl -> CC(=O)Nc1ccc(Cl)c(O)n1 + Cl	-26.4	-25.9	19.0
CC(=O)Nc1cccc(O)n1 + O[N+](=O)[O-] -> CC(=O)Nc1nc(O)ccc1[N+](=O)[O-] + O	-25.1	-22.8	16.7
CC(=O)Nc1cccc(O)n1 + ClCl -> CC(=O)Nc1cc(Cl)cc(O)n1 + Cl	-29.0	-28.5	20.9
CC(=O)Nc1cccc(O)n1 + C -> CC + O=CNc1cccc(O)n1	8.9	8.8	-6.4
CC(=O)Nc1cccc(O)n1 + ClCl -> O=C(CCl)Nc1cccc(O)n1 + Cl	-26.4	-25.2	18.5
CC(=O)Nc1cccc(O)n1 + O -> CC(=O)O + Nc1cccc(O)n1	1.1	-0.2	0.1
COC(=O)c1nc(-c2ccccc2)co1 + ClCl -> COC(=O)c1nc(-c2cccc(Cl)c2)co1 + Cl	-29.3	-28.6	21.0
COC(=O)c1nc(-c2ccccc2)co1 + O[N+](=O)[O-] -> COC(=O)c1nc(-c2ccccc2[N+](=O)[O-])co1 + O	-25.3	-23.5	17.2
COC(=O)c1nc(-c2ccccc2)co1 + ClCl -> O=C(OCCl)c1nc(-c2ccccc2)co1 + Cl	-27.5	-26.5	19.5
COC(=O)c1nc(-c2ccccc2)co1 + O -> CO + O=C(O)c1nc(-c2ccccc2)co1	4.5	3.5	-2.6
COC(=O)c1nc(-c2ccccc2)co1 + O[N+](=O)[O-] -> COC(=O)c1nc(-c2ccccc2)c([N+](=O)[O-])o1 + O	-19.4	-17.8	13.1
COC(=O)c1nc(-c2ccccc2)co1 + C -> COC=O + Cc1nc(-c2ccccc2)co1	0.4	-2.0	1.5
COC(=O)c1nc(-c2ccccc2)co1 + ClCl -> COC(=O)c1nc(-c2ccccc2)c(Cl)o1 + Cl	-25.2	-24.5	18.0
N#CC(N)C(=O)OCCN + C -> CCOC(=O)C(N)C#N + CN	4.6	2.6	-1.9
N#CC(N)C(=O)OCCN + C -> CCN + COC(=O)C(N)C#N	5.9	3.6	-2.7
N#CC(N)C(=O)OCCN + ClCl -> N#CC(N)C(=O)OC(Cl)CN + Cl	-30.2	-29.4	21.5
N#CC(N)C(=O)OCCN + O -> NCCOC(=O)C(N)C(N)=O	-25.6	-13.1	9.6
N#CC(N)C(=O)OCCN + O -> N#CC(N)C(=O)O + NCCO	3.9	2.7	-2.0
N#CC(N)C(=O)OCCN + ClCl -> N#CC(N)(Cl)C(=O)OCCN + Cl	-27.8	-26.9	19.7
CC(C)c1nc(C(=O)O)cs1 + ClCl -> CC(C)c1nc(C(=O)O)c(Cl)s1 + Cl	-22.0	-21.5	15.8
CC(C)c1nc(C(=O)O)cs1 + O[N+](=O)[O-] -> CC(C)c1nc(C(=O)O)c([N+](=O)[O-])s1 + O	-14.8	-13.6	10.0
CC(C)c1nc(C(=O)O)cs1 + ClCl -> CC(C)(Cl)c1nc(C(=O)O)cs1 + Cl	-29.6	-28.4	20.8
CC(C)c1nc(C(=O)O)cs1 -> CC(C)c1nccs1 + O=C=O	-4.1	-15.0	11.0
CC(C)c1nc(C(=O)O)cs1 + C -> Cc1csc(C(C)C)n1 + O=CO	7.9	5.4	-4.0
CC(C)c1nc(C(=O)O)cs1 + CO -> COC(=O)c1csc(C(C)C)n1 + O	-3.5	-2.5	1.8
CC(C)c1nc(C(=O)O)cs1 + C -> CC + CCc1nc(C(=O)O)cs1	4.4	3.2	-2.3
CC(C)c1nc(C(=O)O)cs1 + ClCl -> CC(CCl)c1nc(C(=O)O)cs1 + Cl	-27.9	-27.2	19.9